Distorted molecules: calculated positions (Å) and forces (eV/Å, ±0.009); atoms in the order of the SMILES, hydrogens last

## C=CC(C(=O)O)C(=O)O

Energy above the relaxed shape: 1.914 eV

15
positions, forces
C -0.538 0.530 -2.010 1.040 -0.407 3.317
C -0.429 -0.574 -1.264 -0.123 7.616 4.666
C -0.211 -0.564 0.360 -2.851 -3.345 -2.519
C -0.286 0.773 0.812 1.481 5.166 3.626
O 0.748 1.467 1.002 -2.380 -1.304 -0.906
O -1.523 1.245 1.213 0.678 -3.062 -1.643
C 1.042 -1.383 0.552 1.259 -1.126 2.551
O 1.005 -2.580 0.663 -0.847 -0.283 -1.097
O 2.167 -0.766 0.894 -1.185 2.675 -0.950
H -0.528 0.322 -3.014 -0.254 0.508 -2.390
H -0.358 1.504 -1.492 -0.508 -0.698 -1.172
H -0.417 -1.484 -1.477 -0.150 -7.518 -2.849
H -1.028 -1.246 0.865 1.289 1.527 -1.215
H -1.630 2.117 1.552 1.027 1.122 0.204
H 1.832 0.201 0.850 1.526 -0.869 0.375

## C[Si](C)(C)[C@H]1C[C@@H]1C(F)F

Energy above the relaxed shape: 0.258 eV

24
positions, forces
C -1.178 -2.421 0.189 -0.199 0.881 -1.859
Si -0.181 -0.916 0.649 -0.167 -0.165 -0.853
C 1.455 -1.475 1.282 0.783 2.016 0.491
C -1.128 0.079 1.881 1.252 0.903 1.540
C 0.091 0.143 -0.875 -0.472 -0.468 0.137
C -0.966 1.129 -1.331 -0.374 0.150 -0.450
C 0.322 1.613 -0.755 0.228 0.681 -0.369
C 1.300 2.219 -1.703 0.104 0.399 0.186
F 1.094 3.572 -1.861 0.076 -0.536 0.240
F 2.568 2.069 -1.215 -0.130 0.152 -0.099
H -0.690 -3.055 -0.558 0.117 0.198 0.012
H -1.343 -3.034 1.016 -0.412 -0.975 1.522
H -2.153 -2.137 -0.249 0.347 -0.109 0.290
H 2.029 -1.987 0.543 0.297 -0.573 -0.551
H 2.076 -0.575 1.557 -0.566 -0.707 -0.247
H 1.392 -2.054 2.175 -0.109 -0.640 0.594
H -1.268 -0.538 2.791 0.013 0.269 -0.385
H -0.489 0.984 2.232 -1.303 -1.276 -0.659
H -2.115 0.367 1.538 -0.024 0.305 -0.048
H 0.595 -0.330 -1.705 0.245 -0.073 -0.075
H -1.856 1.263 -0.734 0.011 -0.042 0.121
H -1.160 1.275 -2.404 0.325 -0.165 0.566
H 0.311 2.084 0.221 0.021 -0.064 -0.043
H 1.275 1.786 -2.699 -0.060 -0.163 -0.060

## C=C/C=C/C=N/C(F)(F)F

Energy above the relaxed shape: 0.276 eV

16
positions, forces
C 2.702 0.421 2.477 -0.008 -0.005 -0.019
C 1.445 0.643 2.072 0.020 0.000 0.019
C 0.919 0.131 0.825 0.005 -0.001 -0.006
C -0.339 0.341 0.396 0.037 -0.039 0.028
C -0.802 -0.198 -0.862 -0.099 0.051 -0.032
N -1.999 0.010 -1.264 0.095 0.461 0.259
C -2.318 -0.577 -2.516 -0.394 4.132 0.122
F -3.576 -0.309 -2.835 -0.515 0.526 -0.128
F -2.192 -1.804 -2.505 0.604 -5.734 0.122
F -1.544 -0.112 -3.507 0.256 0.572 -0.364
H 3.072 0.814 3.411 -0.001 0.001 0.004
H 3.385 -0.163 1.874 -0.005 0.007 0.007
H 0.772 1.228 2.688 -0.002 0.004 0.001
H 1.596 -0.455 0.210 -0.006 0.002 0.002
H -1.046 0.919 0.975 -0.011 0.007 0.000
H -0.085 -0.783 -1.444 0.021 0.017 -0.014

## CC#CCC(=O)SCC(C)=O

Energy above the relaxed shape: 0.366 eV

21
positions, forces
C 0.353 4.482 -1.315 -1.157 -0.108 1.274
C -0.274 3.180 -1.220 -1.308 -3.992 -0.307
C -0.761 2.032 -1.217 1.664 4.385 -0.040
C -1.317 0.718 -1.166 -0.136 -0.805 2.657
C -0.289 -0.265 -0.537 -0.797 0.577 0.375
O 0.447 -0.949 -1.179 0.507 -0.359 -0.537
S -0.345 -0.278 1.236 -0.512 0.574 0.023
C 0.998 -1.365 1.630 1.139 -0.817 -1.315
C 0.541 -2.796 1.899 -0.129 0.418 1.112
C -0.144 -3.533 0.774 0.902 -0.589 -0.260
O 0.712 -3.252 3.020 -0.135 -0.069 -0.958
H 1.025 4.571 -2.110 1.078 -0.067 -1.150
H -0.428 5.204 -1.452 -0.310 0.572 -0.085
H 0.835 4.701 -0.376 0.338 0.194 0.213
H -1.515 0.323 -2.101 -0.461 -0.644 -2.025
H -2.257 0.682 -0.560 0.699 0.113 -0.405
H 1.537 -0.973 2.487 -0.072 -0.049 0.011
H 1.673 -1.403 0.719 -0.658 0.245 0.941
H -0.294 -4.572 1.106 -0.292 0.506 -0.157
H -1.078 -3.024 0.490 0.398 -0.318 0.052
H 0.558 -3.566 -0.100 -0.758 0.232 0.582

## O=C(O)CC(=O)OC(=O)C[N+](=O)[O-]

Energy above the relaxed shape: 1.288 eV

18
positions, forces
O -1.250 -0.756 -1.067 -0.650 -0.384 0.736
C -1.331 -1.477 -0.110 1.318 -2.102 2.247
O -2.449 -2.120 0.394 1.393 1.433 -1.142
C -0.151 -1.975 0.841 0.418 4.045 -0.509
C 1.251 -1.632 0.252 -4.987 2.304 0.975
O 2.074 -2.417 0.209 4.242 -3.477 -0.418
O 1.433 -0.385 -0.272 -0.821 1.344 0.815
C 0.676 0.711 0.246 4.670 0.295 -7.238
O 0.192 0.888 1.238 -3.308 -0.210 6.812
C 0.804 1.794 -0.803 -1.779 -1.188 -3.214
N 0.220 3.066 -0.402 2.741 0.915 3.330
O -0.952 3.267 -0.503 -1.227 0.302 -0.602
O 1.041 3.780 0.270 -1.576 -0.879 -1.571
H -3.115 -1.708 -0.144 -1.382 -0.051 -0.352
H -0.224 -1.427 1.847 -0.186 -0.876 -1.477
H -0.131 -3.005 0.981 -0.420 -1.693 0.207
H 0.173 1.415 -1.682 0.801 0.492 1.120
H 1.770 2.013 -1.204 0.753 -0.272 0.281

## C#C[C@H](C#N)CC1CC1

Energy above the relaxed shape: 1.867 eV

18
positions, forces
C -0.562 -3.073 1.989 1.016 -6.135 4.310
C -0.690 -2.179 1.320 -1.980 10.645 -6.587
C -0.887 -0.828 0.581 0.429 -5.658 -4.782
C -2.009 -0.989 -0.518 7.365 1.212 7.736
N -2.770 -1.190 -1.280 -5.874 -1.345 -5.960
C 0.429 -0.447 -0.171 -2.009 1.187 1.200
C 0.277 0.855 -0.886 0.906 -1.811 0.621
C 0.338 2.060 -0.148 -0.243 4.378 3.224
C 1.456 1.731 -1.076 1.650 -1.272 2.486
H -0.343 -3.933 2.462 0.387 -2.184 1.429
H -1.200 -0.096 1.161 -1.183 3.214 3.037
H 0.729 -1.187 -0.835 0.456 -1.567 -0.956
H 1.101 -0.360 0.639 1.317 0.186 0.578
H -0.467 0.911 -1.576 -1.670 -0.387 -2.385
H -0.270 2.993 -0.370 0.503 -1.612 0.027
H 0.547 2.026 0.964 -0.055 -0.066 -1.406
H 1.635 2.236 -1.947 -0.026 1.261 -1.952
H 2.404 1.453 -0.553 -0.990 -0.047 -0.619